## Calculated geometry and vibrations (gas phase, Å, at the energy minimum)

### CC(=O)N[C@H]1COC(=O)[C@@H]1C(F)F, C7H9F2NO3

22
C7H9F2NO3
C -3.0757 -1.0354 -0.0664
C -1.8248 -0.2374 -0.3258
O -1.8370 0.9759 -0.4463
N -0.6711 -0.9598 -0.4096
C 0.6353 -0.3481 -0.4848
C 0.8744 0.4441 -1.7747
O 1.9112 1.3838 -1.4512
C 1.9789 1.5823 -0.1175
O 2.7400 2.3485 0.3928
C 0.9688 0.6909 0.5830
C 1.5254 0.1424 1.8684
F 2.5510 -0.7135 1.6107
F 0.5646 -0.5819 2.5058
H -3.4032 -0.8337 0.9520
H -2.9318 -2.1065 -0.1876
H -3.8531 -0.6921 -0.7424
H -0.7117 -1.9325 -0.1681
H 1.3668 -1.1524 -0.4252
H 1.2328 -0.1741 -2.5919
H -0.0209 0.9866 -2.0668
H 0.0899 1.2978 0.8054
H 1.8901 0.9152 2.5403

Vibrational wavenumbers, cm⁻¹: 27, 41, 71, 82, 99, 138, 161, 203, 227, 312, 331, 375, 441, 451, 501, 549, 567, 633, 645, 688, 725, 748, 868, 926, 945, 1000, 1016, 1061, 1076, 1094, 1105, 1138, 1166, 1186, 1204, 1239, 1274, 1298, 1308, 1360, 1385, 1403, 1408, 1421, 1449, 1479, 1496, 1528, 1555, 1746, 1852, 3060, 3085, 3095, 3100, 3132, 3140, 3159, 3160, 3662
Zero-point energy: 4.562 eV
Entropy at 298.15 K (vibrations below 60 cm^-1 counted as 60): 470.9 J/(mol K)
Rotational constants (GHz): 1.113, 0.642, 0.487

### CC(=O)N[C@H]1COC(=O)[C@H]1C1CC1, C9H13NO3

26
C9H13NO3
C 0.3066 3.4439 -0.1818
C 0.2960 2.2363 -1.0830
O 0.4335 2.3193 -2.2922
N 0.1445 1.0335 -0.4671
C 0.0441 -0.1769 -1.2542
C 1.3927 -0.5686 -1.8471
O 2.0616 -1.3124 -0.8123
C 1.1660 -1.7960 0.0742
O 1.4905 -2.4612 1.0159
C -0.2370 -1.3749 -0.3482
C -1.2346 -1.1412 0.7579
C -1.3907 -2.0822 1.9147
C -0.8314 -0.7061 2.1470
H -0.4182 4.1621 -0.5564
H 0.0820 3.2037 0.8551
H 1.2905 3.9049 -0.2347
H -0.0938 0.9958 0.5084
H -0.7012 -0.0444 -2.0374
H 2.0051 0.2873 -2.1038
H 1.2675 -1.2131 -2.7175
H -0.5989 -2.1857 -0.9898
H -2.1577 -0.7085 0.3927
H -0.6900 -2.8980 1.9875
H -2.3956 -2.2847 2.2510
H 0.2227 -0.6557 2.3775
H -1.4543 0.0230 2.6434

Vibrational wavenumbers, cm⁻¹: 35, 56, 76, 87, 108, 135, 189, 204, 211, 291, 336, 379, 438, 445, 498, 536, 610, 638, 652, 728, 780, 796, 810, 848, 883, 920, 938, 970, 1001, 1012, 1041, 1057, 1061, 1068, 1098, 1101, 1143, 1150, 1163, 1208, 1211, 1238, 1245, 1256, 1302, 1306, 1362, 1393, 1401, 1410, 1418, 1467, 1480, 1493, 1515, 1523, 1539, 1741, 1837, 3025, 3058, 3068, 3090, 3142, 3142, 3149, 3150, 3160, 3176, 3234, 3260, 3637
Zero-point energy: 5.897 eV
Entropy at 298.15 K (vibrations below 60 cm^-1 counted as 60): 470.5 J/(mol K)
Rotational constants (GHz): 1.233, 0.602, 0.472

### CC(=O)N[C@H]1COC(=O)[C@@H]1C1CC1, C9H13NO3

26
C9H13NO3
C 4.0017 0.5980 0.8857
C 2.6843 -0.1124 1.0591
O 2.5020 -0.9571 1.9190
N 1.6919 0.2467 0.2009
C 0.3793 -0.3586 0.3033
C -0.3861 0.1672 1.5162
O -1.0212 1.3789 1.0665
C -1.1141 1.3886 -0.2824
O -1.6214 2.2877 -0.8887
C -0.5083 0.1098 -0.8440
C -1.5864 -0.8996 -1.1842
C -2.9180 -0.9097 -0.4806
C -2.8267 -0.4918 -1.9217
H 4.0274 1.2435 0.0108
H 4.7895 -0.1471 0.8109
H 4.1903 1.1950 1.7754
H 1.8607 0.9578 -0.4868
H 0.4903 -1.4397 0.3514
H 0.2641 0.4125 2.3481
H -1.1557 -0.5343 1.8349
H 0.0626 0.3469 -1.7424
H -1.1825 -1.8706 -1.4382
H -3.1187 -0.1329 0.2439
H -3.3530 -1.8694 -0.2486
H -2.9501 0.5592 -2.1350
H -3.2018 -1.1686 -2.6734

Vibrational wavenumbers, cm⁻¹: 34, 53, 58, 74, 106, 129, 163, 208, 221, 259, 332, 354, 392, 412, 505, 516, 616, 645, 701, 719, 778, 803, 823, 846, 888, 913, 939, 952, 1008, 1033, 1041, 1046, 1061, 1061, 1093, 1107, 1124, 1142, 1173, 1200, 1208, 1234, 1242, 1261, 1285, 1316, 1334, 1388, 1401, 1406, 1412, 1479, 1480, 1494, 1518, 1523, 1541, 1744, 1838, 3059, 3075, 3080, 3106, 3142, 3143, 3152, 3153, 3161, 3169, 3232, 3250, 3653
Zero-point energy: 5.890 eV
Entropy at 298.15 K (vibrations below 60 cm^-1 counted as 60): 477.5 J/(mol K)
Rotational constants (GHz): 1.650, 0.470, 0.441

### CC(=O)N[C@H]1COC(=O)[C@@H]1N, C6H10N2O3

21
C6H10N2O3
C -2.3396 -1.9880 -1.3080
C -1.3792 -1.5451 -0.2353
O -1.2737 -2.1221 0.8320
N -0.6135 -0.4559 -0.5337
C 0.1718 0.1832 0.4918
C 1.2455 -0.6952 1.1269
O 2.2373 0.2397 1.6115
C 2.1182 1.4196 0.9672
O 2.7894 2.3787 1.2110
C 1.0148 1.3050 -0.0783
N 0.2728 2.4984 -0.4024
H -2.2763 -3.0679 -1.4057
H -2.1447 -1.5203 -2.2700
H -3.3504 -1.7400 -0.9892
H -0.8858 0.1254 -1.3091
H -0.4730 0.5765 1.2858
H 0.8955 -1.2779 1.9681
H 1.7006 -1.3493 0.3826
H 1.4967 0.9342 -0.9894
H -0.1019 2.9104 0.4436
H 0.8953 3.1906 -0.7994

Vibrational wavenumbers, cm⁻¹: 30, 53, 72, 116, 140, 200, 226, 241, 295, 334, 340, 500, 513, 544, 563, 630, 634, 703, 730, 850, 912, 948, 989, 1011, 1049, 1055, 1061, 1096, 1150, 1196, 1203, 1220, 1257, 1284, 1304, 1351, 1365, 1403, 1406, 1451, 1479, 1494, 1529, 1541, 1671, 1752, 1853, 3009, 3030, 3059, 3072, 3140, 3158, 3193, 3501, 3582, 3615
Zero-point energy: 4.656 eV
Entropy at 298.15 K (vibrations below 60 cm^-1 counted as 60): 440.1 J/(mol K)
Rotational constants (GHz): 2.477, 0.646, 0.535